## Enthalpies of isomers of C10H15ClF3NOS (calculated, isolated molecules, 298.15 K, ±1.1 kJ/mol)

isomer,relative enthalpy (kJ/mol)
FC(F)(F)CS[C@@]12CCCC[C@@H]1CO[C@H](Cl)N2,0.0
FC(F)(F)CS[C@@]12CCCC[C@@H]1CO[C@@H](Cl)N2,5.6
FC(F)(F)CS[C@@]12CCCC[C@H]1CO[C@H](Cl)N2,7.9
FC(F)(F)CS[C@@]12CCCC[C@H]1CO[C@@H](Cl)N2,27.6